**Enthalpies of isomers of C8H7FO2 (computed, gas phase, 298.15 K, from a machine-learned potential, ±0.2 kcal/mol)**

isomer: relative enthalpy (kcal/mol)
F[C@@H]1O[C@H]1Oc1ccccc1: 0.0
F[C@@H]1O[C@@H]1Oc1ccccc1: 1.9